# (BP)6 clusters (±0.5 kcal/mol), computed

| isomer | shape | neighbours per atom | relative energy (kcal/mol) |
| --- | --- | --- | --- |
| A | compact | 3.8 | 0 |
| B | long | 3.7 | 5 |
| C | compact | 4.0 | 5 |
| D | compact | 4.2 | 6 |
| E | compact | 4.0 | 7 |
| F | flattened | 3.8 | 8 |
| G | flattened | 3.3 | 9 |
| H | compact | 4.0 | 9 |

Isomer A (Å):
atom,x,y,z
P,0.004,2.750,0.995
B,1.140,1.300,1.274
P,1.148,-1.477,-0.624
P,-0.603,-1.034,-1.988
B,1.693,0.226,0.025
B,-0.894,1.086,0.515
P,-1.376,-0.492,1.560
B,0.708,1.543,-0.392
P,-0.821,1.154,-1.454
B,0.502,-0.780,1.104
B,-1.048,-0.809,-0.210
P,2.158,-0.129,1.904

Neighbours:
B: 2 with 2 B and 2 P, 2 with 3 B and 2 P, 2 with 2 B and 3 P
P: 3 with 3 B, 2 with 2 B and 1 P, 1 with 1 B and 2 P

Isomer B (Å):
P (2.50, -1.47, -0.86); P (0.75, 1.31, -0.23); B (0.08, -0.72, -2.74); B (1.10, -0.16, -1.38); B (-0.98, 1.76, -2.95); P (2.87, -2.45, -2.80); P (1.47, -3.37, -1.33); P (-0.76, 3.54, -2.74); B (1.05, -1.98, -2.53); B (-0.30, 0.62, -1.85); B (-0.03, 2.31, -1.64); P (-1.54, -0.01, -3.34)

Neighbours:
B: 3 with 2 B and 2 P, 1 with 3 B and 1 P, 1 with 1 B and 3 P, 1 with 4 B and 2 P
P: 2 with 3 B, 2 with 1 B and 2 P, 1 with 2 B and 2 P, 1 with 2 B

Isomer C (Å):
atom,x,y,z
P,0.613,0.481,2.298
B,1.026,0.350,0.267
P,-2.161,1.401,0.876
P,1.078,1.853,-0.987
P,-1.255,-0.953,-1.909
B,-0.750,-0.007,1.114
P,2.253,-0.664,1.524
B,-0.220,0.561,-1.512
B,-1.709,0.284,-0.568
P,1.428,-1.633,-0.201
B,-0.348,-1.051,-0.121
B,-0.647,1.670,-0.199

Neighbours:
B: 2 with 3 B and 2 P, 2 with 2 B and 2 P, 1 with 2 B and 4 P, 1 with 4 B and 2 P
P: 3 with 3 B, 2 with 2 B and 1 P, 1 with 1 B and 2 P


# (CsCl)2 clusters (machine-learned potential, ±0.5 kcal/mol)

| isomer | shape | neighbours per atom | relative energy (kcal/mol) |
| --- | --- | --- | --- |
| A | flat | 2.0 | 0 |
| B | straight | 1.5 | 24 |

Isomer A (Å):
atom,x,y,z
Cs,1.507,1.011,-2.617
Cl,2.464,2.155,0.133
Cs,-0.323,3.427,0.770
Cl,-1.280,2.282,-1.980

Neighbours:
Cl: 2 with 2 Cs
Cs: 2 with 2 Cl

Isomer B (Å):
Cl (-1.54, -0.61, -5.63); Cl (1.05, -4.07, -10.28); Cs (-2.65, 0.86, -3.31); Cs (-0.25, -2.31, -8.23)

Neighbours:
Cl: 1 with 2 Cs, 1 with 1 Cs
Cs: 1 with 1 Cl, 1 with 2 Cl


# (CsCl)3 clusters (±0.05 eV)

| isomer | shape | neighbours per atom | relative energy (eV) |
| --- | --- | --- | --- |
| A | long | 2.7 | 0.0 |
| B | flat | 2.3 | 0.0 |
| C | flat | 2.0 | 0.1 |
| D | long | 2.0 | 0.8 |

Isomer A (Å):
6
Cs3Cl3
Cs     -0.189     -0.361     12.863
Cl     -0.790     -1.650     10.080
Cs      2.963     -2.746     15.494
Cl      3.022     -1.312     12.726
Cs      1.278     -3.721     11.173
Cl      0.147     -3.369     14.308

Neighbours:
Cl: 2 with 3 Cs, 1 with 2 Cs
Cs: 2 with 3 Cl, 1 with 2 Cl

Isomer B (Å):
atom,x,y,z
Cl,-3.182,2.046,-0.648
Cl,0.552,3.184,-2.749
Cs,-2.146,2.045,-3.660
Cl,-1.612,3.272,3.306
Cs,-4.283,2.117,2.339
Cs,-0.179,3.312,0.403

Neighbours:
Cl: 2 with 2 Cs, 1 with 3 Cs
Cs: 2 with 2 Cl, 1 with 3 Cl

Isomer C (Å):
6
Cs3Cl3
Cl      0.231     -0.219      2.192
Cs     -1.617     -1.568      0.047
Cs      3.243      0.525      1.741
Cl     -0.254     -2.210     -2.704
Cl      4.402     -0.230     -1.073
Cs      2.754     -1.608     -3.359

Neighbours:
Cl: 3 with 2 Cs
Cs: 3 with 2 Cl


# (KI)2 clusters (±0.05 eV)

| isomer | shape | neighbours per atom | relative energy (eV) |
| --- | --- | --- | --- |
| A | flat | 2.0 | 0.0 |
| B | flat | 1.5 | 1.0 |
| C | flat | 2.0 | 4.0 |

Isomer A (Å):
4
K2I2
K       1.878      1.130      5.125
I      -0.660     -0.395      6.450
K      -1.987      0.471      3.617
I       0.550      1.985      2.286

Neighbours:
I: 2 with 2 K
K: 2 with 2 I

Isomer B (Å):
K (-1.67, -2.97, -0.09); I (-1.95, -0.04, 0.88); I (-5.64, 4.64, 3.35); K (-3.65, 2.56, 2.16)

Neighbours:
I: 1 with 2 K, 1 with 1 K
K: 1 with 1 I, 1 with 2 I

Isomer C (Å):
K (-1.36, -0.03, 9.69); I (2.19, 0.76, 3.48); K (-0.42, -0.26, 5.14); I (-0.28, -0.63, 1.91)

Neighbours:
I: 2 with 1 I and 1 K
K: 1 with 1 K, 1 with 2 I and 1 K


# (SrO)8 clusters (±0.05 eV)

isomer: A, B, C, D, E, F, G
shape: long, compact, compact, compact, compact, compact, compact
neighbours per atom: 3.5, 3.2, 3.5, 3.4, 3.0, 3.4, 3.4
relative energy (eV): 0.0, 0.6, 0.7, 0.8, 0.9, 1.3, 1.4

Isomer A (Å):
O (0.52, -1.81, 1.11); O (-3.24, 1.20, -2.00); Sr (2.76, -2.15, 1.73); Sr (0.70, 0.58, 1.48); O (-1.62, 0.79, 0.74); O (3.33, -1.86, -0.45); O (1.37, 0.66, -0.84); O (-1.24, -1.30, -1.73); Sr (-1.85, -1.62, 0.59); Sr (-0.92, 1.10, -1.56); Sr (3.64, 0.38, -0.27); Sr (-3.87, 1.11, 0.18); O (-4.04, -1.12, -0.16); O (2.98, 0.10, 1.88); Sr (1.11, -1.72, -1.24); Sr (-3.49, -1.03, -2.36)

Neighbours:
O: 4 with 4 Sr, 4 with 3 Sr
Sr: 4 with 3 O, 4 with 4 O

Isomer B (Å):
atom,x,y,z
O,1.560,0.246,-2.463
O,-0.354,-2.231,-3.318
O,-0.402,2.319,0.516
Sr,0.825,-1.862,-1.286
Sr,-0.362,1.517,-1.705
Sr,2.814,-0.619,2.026
Sr,-1.142,0.386,1.474
O,0.845,0.400,2.618
O,-1.433,0.607,-3.622
Sr,-2.269,-1.235,-2.619
Sr,0.427,-0.421,-4.417
O,2.815,-1.542,-0.054
O,3.297,1.371,0.912
O,-1.158,-0.627,-0.634
Sr,1.484,2.479,1.778
Sr,3.482,0.352,-1.133

Neighbours:
O: 6 with 3 Sr, 2 with 4 Sr
Sr: 6 with 3 O, 2 with 4 O

Isomer C (Å):
atom,x,y,z
O,-0.855,0.722,0.573
Sr,-0.789,-0.836,-1.525
O,0.081,-0.158,3.739
O,-1.969,0.871,-2.653
Sr,-2.123,-3.396,0.317
O,-1.998,-2.135,2.262
O,-3.009,-1.629,-0.899
Sr,-1.939,-1.046,4.325
O,-0.080,-2.639,-0.216
Sr,0.247,-1.358,1.711
Sr,-0.772,1.704,2.826
Sr,-1.982,2.309,-0.932
O,-2.751,0.809,3.336
Sr,-4.035,0.003,-2.213
Sr,-3.261,-0.144,1.205
O,-3.972,1.417,-0.459

Neighbours:
O: 5 with 3 Sr, 2 with 4 Sr, 1 with 5 Sr
Sr: 5 with 3 O, 2 with 4 O, 1 with 5 O


# CdCl2 clusters by size (errors not measured)

| units | shape | neighbours per atom | binding energy per unit, from single units (kJ/mol) |
| --- | --- | --- | --- |
| 2 | flat | 2.0 | 48 |
| 3 | long | 2.2 | 71 |
| 4 | long | 2.7 | 86 |
| 5 | long | 2.8 | 94 |